Conformers of COC(=O)[C@]1(C)C[C@@H]([C@@](S)(CNO)c2cccc(C=O)c2)CO1 (computed, isolated molecules, atoms numbered as in the SMILES, hydrogens last, ±0.1 kcal/mol)

conformer	shape	energy above the lowest (kcal/mol)
1	C1-O2-C3-O4 2°; O2-C3-C5-C6 -45°; C7-C8-C9-S10 65°; C8-C9-S10-H33 160°; C8-C9-C11-N12 177°	0.00
2	C1-O2-C3-O4 2°; O2-C3-C5-C6 -56°; C7-C8-C9-S10 -179°; C8-C9-S10-H33 66°; C8-C9-C11-N12 -55°	0.10
3	C1-O2-C3-O4 2°; O2-C3-C5-C6 -47°; C7-C8-C9-S10 57°; C8-C9-S10-H33 73°; C8-C9-C11-N12 63°	0.97
4	C1-O2-C3-O4 0°; O2-C3-C5-C6 -97°; C7-C8-C9-S10 59°; C8-C9-S10-H33 -78°; C8-C9-C11-N12 70°	1.14
5	C1-O2-C3-O4 0°; O2-C3-C5-C6 48°; C7-C8-C9-S10 178°; C8-C9-S10-H33 41°; C8-C9-C11-N12 -63°	1.56